# Computed vibrations (isolated molecules, harmonic)

## Sc1cccnc1-c1ccco1, C9H7NOS

Vibrational wavenumbers, cm⁻¹: 13, 87, 143, 165, 185, 262, 292, 330, 425, 461, 502, 527, 604, 645, 667, 744, 768, 773, 804, 841, 895, 897, 927, 946, 955, 991, 1026, 1058, 1066, 1105, 1127, 1158, 1189, 1239, 1241, 1280, 1343, 1420, 1454, 1470, 1531, 1590, 1622, 1630, 2761, 3176, 3181, 3214, 3264, 3289, 3295
Zero-point energy: 3.755 eV
Entropy at 298.15 K (vibrations below 60 cm^-1 counted as 60): 414.2 J/(mol K)
Rotational constants (GHz): 1.403, 0.692, 0.464

## Sc1cccnc1[C@H]1CO1, C7H7NOS

Vibrational wavenumbers, cm⁻¹: 62, 111, 163, 188, 247, 294, 336, 404, 447, 500, 538, 612, 684, 771, 805, 814, 858, 914, 952, 967, 997, 1013, 1066, 1088, 1104, 1154, 1160, 1170, 1228, 1252, 1287, 1302, 1415, 1472, 1490, 1535, 1605, 1620, 2702, 3127, 3134, 3182, 3192, 3212, 3228
Zero-point energy: 3.435 eV
Entropy at 298.15 K (vibrations below 60 cm^-1 counted as 60): 390.6 J/(mol K)
Rotational constants (GHz): 1.553, 1.177, 0.697

## Sc1ncccc1C1CC1, C8H9NS

Vibrational wavenumbers, cm⁻¹: 62, 112, 151, 185, 274, 321, 331, 413, 454, 481, 529, 586, 682, 763, 781, 796, 817, 837, 906, 927, 943, 966, 992, 1057, 1065, 1082, 1091, 1117, 1130, 1157, 1202, 1204, 1236, 1276, 1294, 1395, 1439, 1473, 1488, 1516, 1607, 1630, 2713, 3146, 3148, 3153, 3180, 3188, 3212, 3235, 3248
Zero-point energy: 4.091 eV
Entropy at 298.15 K (vibrations below 60 cm^-1 counted as 60): 392.2 J/(mol K)
Rotational constants (GHz): 1.577, 1.143, 0.692